Electron affinities of radicals, computed (isolated molecules, 298.15 K, from a machine-learned potential, ±3 kJ/mol)

radical: anion | electron affinity (kJ/mol)
[O]CCn1nnnc1F: [O-]CCn1nnnc1F | 269.1
[CH2]C(=O)Oc1cc(-c2ccccc2)n[nH]1: [CH2-]C(=O)Oc1cc(-c2ccccc2)n[nH]1 | 260.3
CC(=O)OC1=CC(c2ccccc2)=N[N]1: CC(=O)Oc1cc(-c2ccccc2)n[n-]1 | 305.2
O=C([CH]S)N=Cc1ccncc1: O=C([CH-]S)N=Cc1ccncc1 | 229.3
O=C(C[S])N=Cc1ccncc1: O=C(C[S-])N=Cc1ccncc1 | 273.9
COC(=O)[CH]OC(=O)CCc1ccccc1: COC(=O)[CH-]OC(=O)CCc1ccccc1 | 187.0
COC(=O)COC(=O)[CH]Cc1ccccc1: COC(=O)COC(=O)[CH-]Cc1ccccc1 | 200.1